Deprotonation enthalpies of COC(=O)CCC(C)C(=O)OC (computed, gas phase, 298.15 K, ±0.02 eV)

ion formed                atom  deprotonation enthalpy (eV)
COC(=O)[CH-]CC(C)C(=O)OC  C     15.885
COC(=O)CC[C-](C)C(=O)OC   C     16.004